# Enthalpies of homolysis (calculated, gas phase, 298.15 K, some bonds left out, ±0.5 kcal/mol)

## C#CCC(CC=C)=NO

{"bond": "C-C", "radicals_formed": "[C]#C + [CH2]C(CC=C)=NO", "enthalpy_of_homolysis_kcal_per_mol": 111.7}
{"bond": "C-C", "radicals_formed": "C#C[CH2] + C=CC[C]=NO", "enthalpy_of_homolysis_kcal_per_mol": 85.3}
{"bond": "C-C", "radicals_formed": "C#CC[C]=NO + allyl radical, [CH2]C=C", "enthalpy_of_homolysis_kcal_per_mol": 84.2}
{"bond": "C-C", "radicals_formed": "C#CCC([CH2])=NO + vinyl radical, [CH]=C", "enthalpy_of_homolysis_kcal_per_mol": 87.0}
{"bond": "N-O", "radicals_formed": "C#CCC(=[N])CC=C + hydroxyl radical, [OH]", "enthalpy_of_homolysis_kcal_per_mol": 61.9}
{"bond": "C-H", "radicals_formed": "[C]#CCC(CC=C)=NO + hydrogen atom, [H]", "enthalpy_of_homolysis_kcal_per_mol": 133.4}
{"bond": "C-H", "radicals_formed": "C#C[CH]C(CC=C)=NO + hydrogen atom, [H]", "enthalpy_of_homolysis_kcal_per_mol": 79.9}
{"bond": "C-H", "radicals_formed": "C#CCC([CH]C=C)=NO + hydrogen atom, [H]", "enthalpy_of_homolysis_kcal_per_mol": 78.5}
{"bond": "C-H", "radicals_formed": "C#CCC(C[C]=C)=NO + hydrogen atom, [H]", "enthalpy_of_homolysis_kcal_per_mol": 108.7}
{"bond": "C-H", "radicals_formed": "[CH]=CCC(CC#C)=NO + hydrogen atom, [H]", "enthalpy_of_homolysis_kcal_per_mol": 111.3}
{"bond": "O-H", "radicals_formed": "C#CCC(CC=C)=N[O] + hydrogen atom, [H]", "enthalpy_of_homolysis_kcal_per_mol": 85.4}

## C=CCC(=NO)B(O)O

{"bond": "C-C", "radicals_formed": "vinyl radical, [CH]=C + [CH2]C(=NO)B(O)O", "enthalpy_of_homolysis_kcal_per_mol": 87.0}
{"bond": "N-O", "radicals_formed": "C=CCC(=[N])B(O)O + hydroxyl radical, [OH]", "enthalpy_of_homolysis_kcal_per_mol": 62.2}
{"bond": "C-B", "radicals_formed": "C=CC[C]=NO + O[B]O", "enthalpy_of_homolysis_kcal_per_mol": 112.1}
{"bond": "B-O", "radicals_formed": "C=CCC([B]O)=NO + hydroxyl radical, [OH]", "enthalpy_of_homolysis_kcal_per_mol": 152.2}
{"bond": "C-H", "radicals_formed": "[CH]=CCC(=NO)B(O)O + hydrogen atom, [H]", "enthalpy_of_homolysis_kcal_per_mol": 111.5}
{"bond": "C-H", "radicals_formed": "C=[C]CC(=NO)B(O)O + hydrogen atom, [H]", "enthalpy_of_homolysis_kcal_per_mol": 108.4}
{"bond": "C-H", "radicals_formed": "C=C[CH]C(=NO)B(O)O + hydrogen atom, [H]", "enthalpy_of_homolysis_kcal_per_mol": 77.9}
{"bond": "O-H", "radicals_formed": "C=CCC(=N[O])B(O)O + hydrogen atom, [H]", "enthalpy_of_homolysis_kcal_per_mol": 82.9}
{"bond": "O-H", "radicals_formed": "C=CCC(=NO)B([O])O + hydrogen atom, [H]", "enthalpy_of_homolysis_kcal_per_mol": 118.1}

## C=CCC(=NO)C(=C)C

{"bond": "C-C", "radicals_formed": "vinyl radical, [CH]=C + [CH2]C(=NO)C(=C)C", "enthalpy_of_homolysis_kcal_per_mol": 89.5}
{"bond": "C-C", "radicals_formed": "allyl radical, [CH2]C=C + C=C(C)[C]=NO", "enthalpy_of_homolysis_kcal_per_mol": 80.1}
{"bond": "N-O", "radicals_formed": "C=CCC(=[N])C(=C)C + hydroxyl radical, [OH]", "enthalpy_of_homolysis_kcal_per_mol": 62.9}
{"bond": "C-C", "radicals_formed": "C=CC[C]=NO + C=[C]C", "enthalpy_of_homolysis_kcal_per_mol": 107.4}
{"bond": "C-C", "radicals_formed": "C=[C]C(CC=C)=NO + methyl radical, [CH3]", "enthalpy_of_homolysis_kcal_per_mol": 94.2}
{"bond": "C-H", "radicals_formed": "[CH]=CCC(=NO)C(=C)C + hydrogen atom, [H]", "enthalpy_of_homolysis_kcal_per_mol": 111.1}
{"bond": "C-H", "radicals_formed": "C=[C]CC(=NO)C(=C)C + hydrogen atom, [H]", "enthalpy_of_homolysis_kcal_per_mol": 108.0}
{"bond": "C-H", "radicals_formed": "C=C[CH]C(=NO)C(=C)C + hydrogen atom, [H]", "enthalpy_of_homolysis_kcal_per_mol": 80.7}
{"bond": "O-H", "radicals_formed": "C=CCC(=N[O])C(=C)C + hydrogen atom, [H]", "enthalpy_of_homolysis_kcal_per_mol": 83.3}
{"bond": "C-H", "radicals_formed": "[CH]=C(C)C(CC=C)=NO + hydrogen atom, [H]", "enthalpy_of_homolysis_kcal_per_mol": 112.4}
{"bond": "C-H", "radicals_formed": "[CH2]C(=C)C(CC=C)=NO + hydrogen atom, [H]", "enthalpy_of_homolysis_kcal_per_mol": 90.6}

## C=CCC(=NO)C(=O)OC

{"bond": "C-C", "radicals_formed": "vinyl radical, [CH]=C + [CH2]C(=NO)C(=O)OC", "enthalpy_of_homolysis_kcal_per_mol": 87.1}
{"bond": "C-C", "radicals_formed": "allyl radical, [CH2]C=C + COC(=O)[C]=NO", "enthalpy_of_homolysis_kcal_per_mol": 84.1}
{"bond": "N-O", "radicals_formed": "C=CCC(=[N])C(=O)OC + hydroxyl radical, [OH]", "enthalpy_of_homolysis_kcal_per_mol": 62.8}
{"bond": "C-C", "radicals_formed": "C=CC[C]=NO + CO[C]=O", "enthalpy_of_homolysis_kcal_per_mol": 96.6}
{"bond": "C-O", "radicals_formed": "C=CCC([C]=O)=NO + methoxy radical, C[O]", "enthalpy_of_homolysis_kcal_per_mol": 99.6}
{"bond": "C-O", "radicals_formed": "C=CCC(=NO)C([O])=O + methyl radical, [CH3]", "enthalpy_of_homolysis_kcal_per_mol": 87.9}
{"bond": "C-H", "radicals_formed": "[CH]=CCC(=NO)C(=O)OC + hydrogen atom, [H]", "enthalpy_of_homolysis_kcal_per_mol": 112.3}
{"bond": "C-H", "radicals_formed": "C=[C]CC(=NO)C(=O)OC + hydrogen atom, [H]", "enthalpy_of_homolysis_kcal_per_mol": 108.7}
{"bond": "C-H", "radicals_formed": "C=C[CH]C(=NO)C(=O)OC + hydrogen atom, [H]", "enthalpy_of_homolysis_kcal_per_mol": 83.6}
{"bond": "O-H", "radicals_formed": "C=CCC(=N[O])C(=O)OC + hydrogen atom, [H]", "enthalpy_of_homolysis_kcal_per_mol": 82.5}

## C=CCC(=NO)C(C)=O

{"bond": "C-C", "radicals_formed": "vinyl radical, [CH]=C + [CH2]C(=NO)C(C)=O", "enthalpy_of_homolysis_kcal_per_mol": 88.0}
{"bond": "C-C", "radicals_formed": "allyl radical, [CH2]C=C + CC(=O)[C]=NO", "enthalpy_of_homolysis_kcal_per_mol": 84.4}
{"bond": "N-O", "radicals_formed": "C=CCC(=[N])C(C)=O + hydroxyl radical, [OH]", "enthalpy_of_homolysis_kcal_per_mol": 62.7}
{"bond": "C-C", "radicals_formed": "C=CC[C]=NO + acetyl radical, C[C]=O", "enthalpy_of_homolysis_kcal_per_mol": 90.7}
{"bond": "C-C", "radicals_formed": "C=CCC([C]=O)=NO + methyl radical, [CH3]", "enthalpy_of_homolysis_kcal_per_mol": 88.1}
{"bond": "C-H", "radicals_formed": "[CH]=CCC(=NO)C(C)=O + hydrogen atom, [H]", "enthalpy_of_homolysis_kcal_per_mol": 111.6}
{"bond": "C-H", "radicals_formed": "C=[C]CC(=NO)C(C)=O + hydrogen atom, [H]", "enthalpy_of_homolysis_kcal_per_mol": 108.6}
{"bond": "C-H", "radicals_formed": "C=C[CH]C(=NO)C(C)=O + hydrogen atom, [H]", "enthalpy_of_homolysis_kcal_per_mol": 80.1}
{"bond": "O-H", "radicals_formed": "C=CCC(=N[O])C(C)=O + hydrogen atom, [H]", "enthalpy_of_homolysis_kcal_per_mol": 82.7}
{"bond": "C-H", "radicals_formed": "[CH2]C(=O)C(CC=C)=NO + hydrogen atom, [H]", "enthalpy_of_homolysis_kcal_per_mol": 96.2}

## C=CCC(=NO)C1CC1

{"bond": "C-C", "radicals_formed": "vinyl radical, [CH]=C + [CH2]C(=NO)C1CC1", "enthalpy_of_homolysis_kcal_per_mol": 87.7}
{"bond": "C-C", "radicals_formed": "allyl radical, [CH2]C=C + ON=[C]C1CC1", "enthalpy_of_homolysis_kcal_per_mol": 80.8}
{"bond": "N-O", "radicals_formed": "C=CCC(=[N])C1CC1 + hydroxyl radical, [OH]", "enthalpy_of_homolysis_kcal_per_mol": 61.8}
{"bond": "C-C", "radicals_formed": "C=CC[C]=NO + [CH]1CC1", "enthalpy_of_homolysis_kcal_per_mol": 106.1}
{"bond": "C-H", "radicals_formed": "[CH]=CCC(=NO)C1CC1 + hydrogen atom, [H]", "enthalpy_of_homolysis_kcal_per_mol": 111.2}
{"bond": "C-H", "radicals_formed": "C=[C]CC(=NO)C1CC1 + hydrogen atom, [H]", "enthalpy_of_homolysis_kcal_per_mol": 108.3}
{"bond": "C-H", "radicals_formed": "C=C[CH]C(=NO)C1CC1 + hydrogen atom, [H]", "enthalpy_of_homolysis_kcal_per_mol": 78.4}
{"bond": "O-H", "radicals_formed": "C=CCC(=N[O])C1CC1 + hydrogen atom, [H]", "enthalpy_of_homolysis_kcal_per_mol": 84.8}
{"bond": "C-H", "radicals_formed": "C=CCC(=NO)[C]1CC1 + hydrogen atom, [H]", "enthalpy_of_homolysis_kcal_per_mol": 97.2}
{"bond": "C-H", "radicals_formed": "C=CCC(=NO)C1[CH]C1 + hydrogen atom, [H]", "enthalpy_of_homolysis_kcal_per_mol": 108.9}